Computed reaction energies (gas phase, 298.15 K, ±0.5 to 1.2 kcal/mol)

reaction                                                                                                type                                                             heat of reaction (kcal/mol)  ΔG (kcal/mol)  log10 K
CCC1CC1P(C)C -> CC1C2C1C2P(C)C + [H][H]                                                                 reverse of the opening of the four-membered ring with hydrogen   46.9                         38.6           -28.3
CC1C2C1C2P(C)CCl + Cl -> CC1C2C1C2P(C)C + ClCl                                                          reverse of the chlorination of a saturated carbon                26.9                         26.2           -19.2
CC1CC(P(C)C)C1 -> CC1C2C1C2P(C)C + [H][H]                                                               reverse of the opening of the three-membered ring with hydrogen  47.5                         38.5           -28.2
CC1CC1CP(C)C -> CC1C2C1C2P(C)C + [H][H]                                                                 reverse of the opening of the four-membered ring with hydrogen   45.4                         36.8           -27.0
CC1C2C1C2(Cl)P(C)C + Cl -> CC1C2C1C2P(C)C + ClCl                                                        reverse of the chlorination of a saturated carbon                32.5                         31.4           -23.1
C=CCC1CCCC(Cl)C1[N+](=O)[O-] -> C=CCC1CCC=CC1[N+](=O)[O-] + Cl                                          reverse of the addition of hydrogen chloride to the C=C bond     15.6                         4.3            -3.1
C=C + CCC1CCC=CC1[N+](=O)[O-] -> C=CCC1CCC=CC1[N+](=O)[O-] + C                                          reverse of the exchange of groups with methane                   -5.6                         -4.7           3.5
C=CC + CC1CCC=CC1[N+](=O)[O-] -> C=CCC1CCC=CC1[N+](=O)[O-] + C                                          reverse of the exchange of groups with methane                   -2.4                         -0.5           0.4
O=[N+]([O-])C1C=CCCC1CC1CC=CCC1 -> C=CCC1CCC=CC1[N+](=O)[O-] + C=CC=C                                   reverse of the Diels-Alder reaction with 1,3-butadiene           39.3                         24.0           -17.6
O=[N+]([O-])C1C=CCCC1CCCO -> C=CCC1CCC=CC1[N+](=O)[O-] + O                                              reverse of the addition of water to the C=C bond                 8.0                          -4.1           3.0
CC(Br)CC1CCC=CC1[N+](=O)[O-] -> C=CCC1CCC=CC1[N+](=O)[O-] + Br                                          reverse of the addition of hydrogen bromide to the C=C bond      20.1                         8.3            -6.1
C=CCC1CCC=CC1N + 2 O -> C=CCC1CCC=CC1[N+](=O)[O-] + 3 [H][H]                                            reverse of the reduction of the nitro group with hydrogen        103.0                        99.6           -73.0
CC(O)CC1CCC=CC1[N+](=O)[O-] -> C=CCC1CCC=CC1[N+](=O)[O-] + O                                            reverse of the addition of water to the C=C bond                 11.9                         0.5            -0.4
C#C + Cc1cc(=O)[nH]c(=O)[nH]1 -> C#Cc1cc(=O)[nH]c(=O)[nH]1 + C                                          reverse of the exchange of groups with methane                   -2.9                         -2.8           2.1
C#Cc1[nH]c(=O)[nH]c(=O)c1[N+](=O)[O-] + O -> C#Cc1cc(=O)[nH]c(=O)[nH]1 + O[N+](=O)[O-]                  reverse of the nitration of the aromatic ring with nitric acid   17.7                         16.7           -12.3
C#Cc1[nH]c(=O)[nH]c(=O)c1Cl + Cl -> C#Cc1cc(=O)[nH]c(=O)[nH]1 + ClCl                                    reverse of the chlorination of the aromatic ring                 24.0                         23.5           -17.3
C=Cc1cc(=O)[nH]c(=O)[nH]1 -> C#Cc1cc(=O)[nH]c(=O)[nH]1 + [H][H]                                         reverse of the hydrogenation of the C#C bond to C=C              44.8                         36.0           -26.4
CN(CNO)c1c(O)cnc(C(=O)Nc2nccnn2)c1[N+](=O)[O-] + O -> CN(CNO)c1cc(C(=O)Nc2nccnn2)ncc1O + O[N+](=O)[O-]  reverse of the nitration of the aromatic ring with nitric acid   17.1                         15.1           -11.1
CN(CNO)c1c(O)cnc(C(=O)Nc2nccnn2)c1Cl + Cl -> CN(CNO)c1cc(C(=O)Nc2nccnn2)ncc1O + ClCl                    reverse of the chlorination of the aromatic ring                 19.4                         18.8           -13.7
O=C(Nc1nccnn1)c1cc(N(CCl)CNO)c(O)cn1 + Cl -> CN(CNO)c1cc(C(=O)Nc2nccnn2)ncc1O + ClCl                    reverse of the chlorination of a saturated carbon                31.6                         30.4           -22.3
CN(c1cc(C(=O)Nc2nccnn2)ncc1O)C(Cl)NO + Cl -> CN(CNO)c1cc(C(=O)Nc2nccnn2)ncc1O + ClCl                    reverse of the chlorination of a saturated carbon                28.4                         27.3           -20.0
CN(CNO)c1cc(C(=O)Nc2nccnn2)nc([N+](=O)[O-])c1O + O -> CN(CNO)c1cc(C(=O)Nc2nccnn2)ncc1O + O[N+](=O)[O-]  reverse of the nitration of the aromatic ring with nitric acid   27.3                         25.5           -18.7
CN(CNO)c1cc(C(=O)O)ncc1O + Nc1nccnn1 -> CN(CNO)c1cc(C(=O)Nc2nccnn2)ncc1O + O                            reverse of the hydrolysis of the C(=O)-N bond                    0.5                          2.2            -1.6
CN(CNO)c1cc(C(=O)Nc2nccnn2)nc(Cl)c1O + Cl -> CN(CNO)c1cc(C(=O)Nc2nccnn2)ncc1O + ClCl                    reverse of the chlorination of the aromatic ring                 27.0                         26.5           -19.4
COc1cccc(OCOC(C)=O)c1Cl + Cl -> COc1cccc(OCOC(C)=O)c1 + ClCl                                            reverse of the chlorination of the aromatic ring                 24.7                         24.1           -17.7
CC(=O)OCOc1cccc(OCCl)c1 + Cl -> COc1cccc(OCOC(C)=O)c1 + ClCl                                            reverse of the chlorination of a saturated carbon                30.0                         29.2           -21.4
COc1cc(OCOC(C)=O)ccc1Cl + Cl -> COc1cccc(OCOC(C)=O)c1 + ClCl                                            reverse of the chlorination of the aromatic ring                 27.3                         26.7           -19.6
CC + COc1cccc(OCOC=O)c1 -> COc1cccc(OCOC(C)=O)c1 + C                                                    reverse of the exchange of groups with methane                   -10.4                        -9.9           7.3
COc1cccc(OC(Cl)OC(C)=O)c1 + Cl -> COc1cccc(OCOC(C)=O)c1 + ClCl                                          reverse of the chlorination of a saturated carbon                28.8                         28.2           -20.7
CC(=O)O + COc1cccc(OCO)c1 -> COc1cccc(OCOC(C)=O)c1 + O                                                  reverse of the hydrolysis of the C(=O)-O bond                    -0.9                         0.8            -0.6
COc1ccc([N+](=O)[O-])c(OCOC(C)=O)c1 + O -> COc1cccc(OCOC(C)=O)c1 + O[N+](=O)[O-]                        reverse of the nitration of the aromatic ring with nitric acid   25.3                         23.7           -17.3
COc1cc(OCOC(C)=O)cc([N+](=O)[O-])c1 + O -> COc1cccc(OCOC(C)=O)c1 + O[N+](=O)[O-]                        reverse of the nitration of the aromatic ring with nitric acid   30.4                         28.9           -21.2
NCN1CCN(c2cccc([N+](=O)[O-])c2)CC1 + O -> NCN1CCN(c2ccccc2)CC1 + O[N+](=O)[O-]                          reverse of the nitration of the aromatic ring with nitric acid   31.4                         29.9           -21.9
NCN1CCN(c2ccccc2Cl)CC1 + Cl -> NCN1CCN(c2ccccc2)CC1 + ClCl                                              reverse of the chlorination of the aromatic ring                 28.1                         27.2           -20.0
NCN1CCN(c2ccccc2)CC1Cl + Cl -> NCN1CCN(c2ccccc2)CC1 + ClCl                                              reverse of the chlorination of a saturated carbon                34.8                         34.2           -25.1
NCN1CCN(c2ccccc2[N+](=O)[O-])CC1 + O -> NCN1CCN(c2ccccc2)CC1 + O[N+](=O)[O-]                            reverse of the nitration of the aromatic ring with nitric acid   24.9                         23.3           -17.1
NCN1CCN(c2cccc(Cl)c2)CC1 + Cl -> NCN1CCN(c2ccccc2)CC1 + ClCl                                            reverse of the chlorination of the aromatic ring                 29.7                         29.1           -21.3
NCN1CCN(c2ccccc2)C(Cl)C1 + Cl -> NCN1CCN(c2ccccc2)CC1 + ClCl                                            reverse of the chlorination of a saturated carbon                33.9                         33.3           -24.4